Computed conformers (gas phase, atoms numbered as in the SMILES, hydrogens last, machine-learned potential, ±0.004 eV):

**C=C(c1nonc1S)S(N)(=O)=O**

conformer,shape,energy above the lowest (eV)
1,C1-C2-C3-N4 -73°; N6-C7-S8-H15 -148°; C1-C2-S9-N10 119°; C2-S9-N10-H16 120°,0.000
2,C1-C2-C3-N4 22°; N6-C7-S8-H15 127°; C1-C2-S9-N10 101°; C2-S9-N10-H16 61°,0.058
3,C1-C2-C3-N4 65°; N6-C7-S8-H15 154°; C1-C2-S9-N10 -4°; C2-S9-N10-H16 120°,0.108
4,C1-C2-C3-N4 85°; N6-C7-S8-H15 152°; C1-C2-S9-N10 117°; C2-S9-N10-H16 119°,0.116
5,C1-C2-C3-N4 39°; N6-C7-S8-H15 137°; C1-C2-S9-N10 -33°; C2-S9-N10-H16 133°,0.164

**C=C(c1nsc2c1C[C@@H](CNC1CCCC1)C2)C(C)C**

conformer,shape,energy above the lowest (eV)
1,C1-C2-C3-N4 -26°; C8-C9-C10-N11 54°; C9-C10-N11-C12 170°; C10-N11-C12-C13 75°; C1-C2-C18-C19 118°,0.000
2,C1-C2-C3-N4 -25°; C8-C9-C10-N11 -180°; C9-C10-N11-C12 -178°; C10-N11-C12-C13 -171°; C1-C2-C18-C19 -7°,0.030
3,C1-C2-C3-N4 171°; C8-C9-C10-N11 -178°; C9-C10-N11-C12 -179°; C10-N11-C12-C13 -180°; C1-C2-C18-C19 -98°,0.034
4,C1-C2-C3-N4 -176°; C8-C9-C10-N11 -67°; C9-C10-N11-C12 -174°; C10-N11-C12-C13 80°; C1-C2-C18-C19 100°,0.035
5,C1-C2-C3-N4 174°; C8-C9-C10-N11 178°; C9-C10-N11-C12 54°; C10-N11-C12-C13 178°; C1-C2-C18-C19 -101°,0.042

**C=C(c1onnc1C(=O)CC(F)F)N(C)C**

conformer,shape,energy above the lowest (eV)
1,C1-C2-C3-O4 91°; N6-C7-C8-O9 171°; C7-C8-C10-C11 161°; C8-C10-C11-F12 -70°; C1-C2-N14-C15 5°,0.000
2,C1-C2-C3-O4 41°; N6-C7-C8-O9 37°; C7-C8-C10-C11 -151°; C8-C10-C11-F12 -173°; C1-C2-N14-C15 6°,0.011
3,C1-C2-C3-O4 46°; N6-C7-C8-O9 -156°; C7-C8-C10-C11 82°; C8-C10-C11-F12 -61°; C1-C2-N14-C15 4°,0.041
4,C1-C2-C3-O4 67°; N6-C7-C8-O9 9°; C7-C8-C10-C11 158°; C8-C10-C11-F12 -72°; C1-C2-N14-C15 0°,0.042

**C=C(n1cc(NN)c2ccc(C(=O)OC)cc21)P(C)C**

conformer,shape,energy above the lowest (eV)
1,C1-C2-N3-C4 138°; C4-C5-N6-N7 -18°; C5-N6-N7-H25 83°; C10-C11-C12-O13 -179°; C11-C12-O14-C15 180°,0.000
2,C1-C2-N3-C4 140°; C4-C5-N6-N7 20°; C5-N6-N7-H25 32°; C10-C11-C12-O13 180°; C11-C12-O14-C15 -179°,0.003
3,C1-C2-N3-C4 139°; C4-C5-N6-N7 15°; C5-N6-N7-H25 87°; C10-C11-C12-O13 180°; C11-C12-O14-C15 -180°,0.053
4,C1-C2-N3-C4 44°; C4-C5-N6-N7 20°; C5-N6-N7-H25 33°; C10-C11-C12-O13 -180°; C11-C12-O14-C15 180°,0.068